**Bonds broken and formed (calculated, gas phase, 298.15 K, bond dissociation enthalpies in kJ/mol, machine-learned potential, ±2 kJ/mol)**

COC(=O)CNC(=O)CBr + OO → COC(=O)CO + O=C(CBr)NO
Broken: C-N in COC(=O)CNC(=O)CBr 395, O-O in OO 210
Formed: C-O in COC(=O)CO 380, N-O in O=C(CBr)NO 299
ΔH = 605 - 679 = -74 kJ/mol